## Enthalpies of isomers, computed (isolated molecules, 298.15 K)

### C6H11NO3 (±1.9 kJ/mol)

isomer                        relative enthalpy (kJ/mol)
CC(=O)C[C@@H](O)CC(N)=O       0.0
CC(=O)OC[C@@H](N)CC=O         72.6
COC(=O)C[C@@H](N)CC=O         80.1
CO/C(CO)=N/C[C@@H]1CO1        274.8
O=[N+]([O-])C[C@@H](O)CC1CC1  409.2

### C13H19N3OS (±1.2 kJ/mol)

isomer                          relative enthalpy (kJ/mol)
CCc1cnc(C(=O)N/C=N/C2CCCCC2)s1  0.0
CCc1cnc(C(=O)N/C=N\C2CCCCC2)s1  14.3

### C4H7O5P (±1.9 kJ/mol)

isomer                     relative enthalpy (kJ/mol)
CC(=O)/C=C\OP(=O)(O)O      0.0
O=P(O)(O)O/C=C\[C@@H]1CO1  126.0

### C10H13N3 (±2 kJ/mol)

isomer                           relative enthalpy (kJ/mol)
c1ncc2c(n1)N[C@@H]1CCCC[C@H]21   0.0
Cc1ccc2nc(N(C)C)[nH]c2c1         9.6
c1ncc2c(n1)[C@@H]1CCNC[C@@H]1C2  43.8
c1cnc2c(n1)CC[C@@H]1CCN[C@H]21   49.7
CN(C)c1cccc(NCC#N)c1             121.9
CN(C)C[C@@H](C#N)c1ccncc1        128.1

### C7H8F4O (±0.9 kJ/mol)

isomer                  relative enthalpy (kJ/mol)
C=C(CF)CO/C=C/C(F)(F)F  0.0
C=C(CF)CO/C=C\C(F)(F)F  11.8

### C20H28OS (±1.3 kJ/mol)

isomer                                              relative enthalpy (kJ/mol)
CCc1cccc(S[C@@H]2CC[C@]3(C(C)(C)C)CC[C@]23C=O)c1    0.0
CCc1cccc(S[C@@H]2CC[C@@]3(C(C)(C)C)CC[C@@]23C=O)c1  9.4
CCc1cccc(S[C@@H]2CC[C@]3(C(C)(C)C)CC[C@@]23C=O)c1   160.4
CCc1cccc(S[C@@H]2CC[C@@]3(C(C)(C)C)CC[C@]23C=O)c1   176.0

### C6H9Br2NO2 (±0.9 kJ/mol)

isomer                         relative enthalpy (kJ/mol)
O/N=C/[C@@]1(Br)OCCC[C@H]1Br   0.0
O/N=C\[C@@]1(Br)OCCC[C@H]1Br   2.2
O/N=C/[C@@]1(Br)OCCC[C@@H]1Br  4.9
O/N=C\[C@@]1(Br)OCCC[C@@H]1Br  16.5

### C4H8O4S (±1.7 kJ/mol)

isomer               relative enthalpy (kJ/mol)
CS(=O)(=O)CCOC=O     0.0
C=C(C)COS(=O)(=O)O   24.6
COOC(=O)C[S@@](C)=O  295.0